**Electron affinities of radicals, calculated (gas phase, 298.15 K, from a machine-learned potential, ±0.4 kcal/mol)**

radical: anion | electron affinity (kcal/mol)
COC=CC[NH]: COC=CC[NH-] | 19.7
COC=C[NH]: COC=C[NH-] | 21.6
COC=C[CH]C(=O)O: COC=C[CH-]C(=O)O | 36.6
COC=C[S]: COC=C[S-] | 42.6
COC=CC([NH])=O: COC=CC([NH-])=O | 64.5
COC=CCC([O])=O: COC=CCC(=O)[O-] | 79.4
COCC=CC([O])=O: COCC=CC(=O)[O-] | 80.6